# Bond dissociation enthalpies, computed (gas phase, 298.15 K, some bonds left out, machine-learned potential, ±3 kJ/mol)

## CN(CC#N)C1(C(=O)Nc2ccsn2)NCCCN1

bond: radicals formed; bond dissociation enthalpy (kJ/mol)
C-H: CN(CC#N)C1(C(=O)Nc2[c]csn2)NCCCN1 + [H] (hydrogen atom); 492
C-H: CN(CC#N)C1(C(=O)Nc2c[c]sn2)NCCCN1 + [H] (hydrogen atom); 490
C-N: CN(CC#N)C1(C([NH])=O)NCCCN1 + [c]1ccsn1; 489
C-C: [CH2]N(C)C1(C(=O)Nc2ccsn2)NCCCN1 + [C]#N; 471
N-H: CN(CC#N)C1(C(=O)[N]c2ccsn2)NCCCN1 + [H] (hydrogen atom); 436
C-H: CN(CC#N)C1(C(=O)Nc2ccsn2)NC[CH]CN1 + [H] (hydrogen atom); 420
N-H: CN(CC#N)C1(C(=O)Nc2ccsn2)[N]CCCN1 + [H] (hydrogen atom); 403
C-H: CN(CC#N)C1(C(=O)Nc2ccsn2)N[CH]CCN1 + [H] (hydrogen atom); 387
C-N: CN(CC#N)C1([C]=O)NCCCN1 + [NH]c1ccsn1; 369
C-C: CN(CC#N)[C]1NCCCN1 + O=[C]Nc1ccsn1; 331
C-N: [CH3] (methyl radical) + N#CC[N]C1(C(=O)Nc2ccsn2)NCCCN1; 330
C-N: C[N]C1(C(=O)Nc2ccsn2)NCCCN1 + [CH2]C#N; 290

## CN(CC(C(F)F)C(OC(=O)O)OC(F)(F)F)c1ccccc1

C-F: CN(CC(C(F)F)C(O[C](F)F)OC(=O)O)c1ccccc1 + [F] (fluorine atom); 533
C-F: CN(CC([CH]F)C(OC(=O)O)OC(F)(F)F)c1ccccc1 + [F] (fluorine atom); 499
C-O: CN(CC(C(F)F)C(O[C]=O)OC(F)(F)F)c1ccccc1 + [OH] (hydroxyl radical); 475
C-H: CN(CC(C(F)F)C(OC(=O)O)OC(F)(F)F)c1cc[c]cc1 + [H] (hydrogen atom); 475
C-H: CN(CC(C(F)F)C(OC(=O)O)OC(F)(F)F)c1c[c]ccc1 + [H] (hydrogen atom); 469
O-H: CN(CC(C(F)F)C(OC([O])=O)OC(F)(F)F)c1ccccc1 + [H] (hydrogen atom); 469
C-H: CN(CC(C(F)F)C(OC(=O)O)OC(F)(F)F)c1[c]cccc1 + [H] (hydrogen atom); 469
C-H: CN(CC([C](F)F)C(OC(=O)O)OC(F)(F)F)c1ccccc1 + [H] (hydrogen atom); 424
C-H: CN(CC([C](OC(=O)O)OC(F)(F)F)C(F)F)c1ccccc1 + [H] (hydrogen atom); 424
C-O: CN(CC(C(F)F)C([O])OC(=O)O)c1ccccc1 + F[C](F)F; 417
C-O: CN(CC([CH]OC(=O)O)C(F)F)c1ccccc1 + [O]C(F)(F)F; 414
C-H: CN(C[C](C(F)F)C(OC(=O)O)OC(F)(F)F)c1ccccc1 + [H] (hydrogen atom); 413
C-O: CN(CC(C(F)F)C([O])OC(F)(F)F)c1ccccc1 + O=[C]O; 395
C-C: CN(C[CH]C(F)F)c1ccccc1 + O=C(O)O[CH]OC(F)(F)F; 390
C-N: C[N]CC(C(F)F)C(OC(=O)O)OC(F)(F)F + [c]1ccccc1 (phenyl radical); 388
C-C: CN(C[CH]C(OC(=O)O)OC(F)(F)F)c1ccccc1 + F[CH]F; 388
C-H: [CH2]N(CC(C(F)F)C(OC(=O)O)OC(F)(F)F)c1ccccc1 + [H] (hydrogen atom); 379
C-O: CN(CC([CH]OC(F)(F)F)C(F)F)c1ccccc1 + [O]C(=O)O; 378
C-H: CN([CH]C(C(F)F)C(OC(=O)O)OC(F)(F)F)c1ccccc1 + [H] (hydrogen atom); 374
C-C: [CH2]N(C)c1ccccc1 + O=C(O)OC([CH]C(F)F)OC(F)(F)F; 345
C-N: C[N]c1ccccc1 + [CH2]C(C(F)F)C(OC(=O)O)OC(F)(F)F; 295
C-N: [CH3] (methyl radical) + O=C(O)OC(OC(F)(F)F)C(C[N]c1ccccc1)C(F)F; 290

## CN(CC(CCCO)n1ncnn1)c1cc[nH]c1

C-H: CN(CC(CCCO)n1n[c]nn1)c1cc[nH]c1 + [H] (hydrogen atom); 506
C-H: CN(CC(CCCO)n1ncnn1)c1c[c][nH]c1 + [H] (hydrogen atom); 500
C-H: CN(CC(CCCO)n1ncnn1)c1[c]c[nH]c1 + [H] (hydrogen atom); 498
C-H: CN(CC(CCCO)n1ncnn1)c1[c][nH]cc1 + [H] (hydrogen atom); 466
O-H: CN(CC(CCC[O])n1ncnn1)c1cc[nH]c1 + [H] (hydrogen atom); 442
C-N: CN(C[CH]CCCO)c1cc[nH]c1 + C1=N[N]N=N1; 436
C-H: CN(CC(C[CH]CO)n1ncnn1)c1cc[nH]c1 + [H] (hydrogen atom); 419
C-N: C[N]CC(CCCO)n1ncnn1 + [c]1cc[nH]c1; 416
C-H: CN(CC([CH]CCO)n1ncnn1)c1cc[nH]c1 + [H] (hydrogen atom); 413
C-H: CN(CC(CC[CH]O)n1ncnn1)c1cc[nH]c1 + [H] (hydrogen atom); 398
C-O: [CH2]CCC(CN(C)c1cc[nH]c1)n1ncnn1 + [OH] (hydroxyl radical); 394
C-C: [CH2]C(CN(C)c1cc[nH]c1)n1ncnn1 + [CH2]CO; 383
C-H: [CH2]N(CC(CCCO)n1ncnn1)c1cc[nH]c1 + [H] (hydrogen atom); 381
C-H: CN([CH]C(CCCO)n1ncnn1)c1cc[nH]c1 + [H] (hydrogen atom); 376
C-C: [CH2]CC(CN(C)c1cc[nH]c1)n1ncnn1 + [CH2]O; 366
C-C: CN(C[CH]n1ncnn1)c1cc[nH]c1 + [CH2]CCO; 362
N-H: CN(CC(CCCO)n1ncnn1)C1=C[N]C=C1 + [H] (hydrogen atom); 349
C-C: [CH2]N(C)c1cc[nH]c1 + OCCC[CH]n1ncnn1; 319
C-N: [CH3] (methyl radical) + OCCCC(C[N]c1cc[nH]c1)n1ncnn1; 276

## CN(CC(F)(F)F)c1nncnc1NO

C-F: CN(C[C](F)F)c1nncnc1NO + [F] (fluorine atom); 532
C-H: CN(CC(F)(F)F)c1nn[c]nc1NO + [H] (hydrogen atom); 465
C-N: C[N]CC(F)(F)F + ONc1[c]nncn1; 401
C-H: CN([CH]C(F)(F)F)c1nncnc1NO + [H] (hydrogen atom); 396
C-H: [CH2]N(CC(F)(F)F)c1nncnc1NO + [H] (hydrogen atom); 394
C-C: [CH2]N(C)c1nncnc1NO + F[C](F)F; 379
O-H: CN(CC(F)(F)F)c1nncnc1N[O] + [H] (hydrogen atom); 340
C-N: CN(CC(F)(F)F)c1[c]ncnn1 + [NH]O; 335
N-H: CN(CC(F)(F)F)c1nncnc1[N]O + [H] (hydrogen atom); 321
C-N: C[N]c1nncnc1NO + [CH2]C(F)(F)F; 288
C-N: [CH3] (methyl radical) + ONc1ncnnc1[N]CC(F)(F)F; 286
N-O: CN(CC(F)(F)F)c1nncnc1[NH] + [OH] (hydroxyl radical); 213

## CN(CC(N)=O)C1CCCOCO1

N-H: CN(CC([NH])=O)C1CCCOCO1 + [H] (hydrogen atom); 481
C-N: CN(C[C]=O)C1CCCOCO1 + [NH2] (amino radical); 420
C-H: CN(CC(N)=O)C1C[CH]COCO1 + [H] (hydrogen atom); 417
C-H: CN(CC(N)=O)C1[CH]CCOCO1 + [H] (hydrogen atom); 412
C-H: CN(CC(N)=O)C1CC[CH]OCO1 + [H] (hydrogen atom); 409
C-H: CN(CC(N)=O)C1CCCO[CH]O1 + [H] (hydrogen atom); 403
C-H: CN(CC(N)=O)[C]1CCCOCO1 + [H] (hydrogen atom); 398
C-H: [CH2]N(CC(N)=O)C1CCCOCO1 + [H] (hydrogen atom); 394
C-H: CN([CH]C(N)=O)C1CCCOCO1 + [H] (hydrogen atom); 375
C-C: [CH2]N(C)C1CCCOCO1 + N[C]=O; 344
C-N: C[N]CC(N)=O + [CH]1CCCOCO1; 334
C-N: [CH3] (methyl radical) + NC(=O)C[N]C1CCCOCO1; 332
C-N: C[N]C1CCCOCO1 + [CH2]C(N)=O; 332